**Proton affinities (computed, isolated molecules, 298.15 K, ±2 kJ/mol)**

CC1CC(=O)N(Cc2ccccc2)C1

| ion formed | atom | proton affinity (kJ/mol) |
| --- | --- | --- |
| CC1CC(=[OH+])N(Cc2ccccc2)C1 | O | 927 |

CC1CC(=O)N(O)C1

| ion formed | atom | proton affinity (kJ/mol) |
| --- | --- | --- |
| CC1CC(=[OH+])N(O)C1 | O | 886 |

CC1CC(=O)N([N+](=O)[O-])C1

| ion formed | atom | proton affinity (kJ/mol) |
| --- | --- | --- |
| CC1CC(=[OH+])N([N+](=O)[O-])C1 | O | 849 |